Calculated enthalpies of homolysis of CS(=O)(=O)c1ccc2ccc(CN)cc2n1 (isolated molecules, 298.15 K, from a machine-learned potential, ±3 kJ/mol)

| bond | radicals formed | enthalpy of homolysis (kJ/mol) |
| --- | --- | --- |
| C-H | CS(=O)(=O)c1[c]cc2ccc(CN)cc2n1 + [H] | 485 |
| C-H | CS(=O)(=O)c1ccc2ccc(CN)[c]c2n1 + [H] | 482 |
| C-H | CS(=O)(=O)c1ccc2c[c]c(CN)cc2n1 + [H] | 474 |
| C-H | CS(=O)(=O)c1ccc2[c]cc(CN)cc2n1 + [H] | 473 |
| C-H | CS(=O)(=O)c1c[c]c2ccc(CN)cc2n1 + [H] | 472 |
| C-H | [CH2]S(=O)(=O)c1ccc2ccc(CN)cc2n1 + [H] | 438 |
| N-H | CS(=O)(=O)c1ccc2ccc(C[NH])cc2n1 + [H] | 421 |
| C-C | CS(=O)(=O)c1ccc2cc[c]cc2n1 + [CH2]N | 404 |
| C-H | CS(=O)(=O)c1ccc2ccc([CH]N)cc2n1 + [H] | 325 |
| C-S | C[S](=O)=O + NCc1ccc2cc[c]nc2c1 | 317 |
| C-N | [CH2]c1ccc2ccc(S(C)(=O)=O)nc2c1 + [NH2] | 306 |
| C-S | [CH3] + NCc1ccc2ccc([S](=O)=O)nc2c1 | 304 |